Heats of reaction, computed (gas phase, 298.15 K, ±0.5 to 1.2 kcal/mol)

| reaction | type | reaction enthalpy (kcal/mol) | Gibbs energy of reaction (kcal/mol) | log10 K |
| --- | --- | --- | --- | --- |
| C#CCC(=O)OC(=O)CC#C + ClCl = C#CCC(=O)OC(=O)C(Cl)C#C + Cl | chlorination of a saturated carbon | -20.8 | -20.0 | 14.7 |
| C#CCC(=O)OC(=O)CC#C + C = C#C + C#CCC(=O)OC(=O)CC | exchange of groups with methane | 3.0 | 2.8 | -2.1 |
| C#CCC(=O)OC(=O)CC#C + O = 2 C#CCC(=O)O | hydrolysis of the C(=O)-O bond | -9.5 | -11.2 | 8.2 |
| C#CCC(=O)OC(=O)CC#C + [H][H] = C#CCC(=O)OC(=O)CC=C | hydrogenation of the C#C bond to C=C | -42.6 | -33.7 | 24.7 |
| CC(=O)Oc1ccc2cc(OC(C)=O)oc2c1 + O[N+](=O)[O-] = CC(=O)Oc1cc2cc([N+](=O)[O-])c(OC(C)=O)cc2o1 + O | nitration of the aromatic ring with nitric acid | -26.7 | -24.6 | 18.0 |
| CC(=O)Oc1ccc2cc(OC(C)=O)oc2c1 + ClCl = CC(=O)Oc1cc2ccc(OC(=O)CCl)cc2o1 + Cl | chlorination of a saturated carbon | -22.7 | -21.6 | 15.8 |
| CC(=O)Oc1ccc2cc(OC(C)=O)oc2c1 + O = CC(=O)O + CC(=O)Oc1ccc2cc(O)oc2c1 | hydrolysis of the C(=O)-O bond | -3.2 | -5.0 | 3.7 |
| CC(=O)Oc1ccc2cc(OC(C)=O)oc2c1 + ClCl = CC(=O)Oc1ccc2cc(OC(=O)CCl)oc2c1 + Cl | chlorination of a saturated carbon | -22.1 | -21.1 | 15.5 |
| N#CC(CCc1ccccc1)c1ccc(N)cc1 + O[N+](=O)[O-] = N#CC(CCc1ccccc1[N+](=O)[O-])c1ccc(N)cc1 + O | nitration of the aromatic ring with nitric acid | -29.3 | -26.3 | 19.3 |
| N#CC(CCc1ccccc1)c1ccc(N)cc1 + ClCl = N#CC(CC(Cl)c1ccccc1)c1ccc(N)cc1 + Cl | chlorination of a saturated carbon | -29.6 | -28.9 | 21.2 |
| N#CC(CCc1ccccc1)c1ccc(N)cc1 + C = CC(C#N)c1ccc(N)cc1 + CCc1ccccc1 | exchange of groups with methane | 4.8 | 1.4 | -1.0 |
| N#CC(CCc1ccccc1)c1ccc(N)cc1 + O[N+](=O)[O-] = N#CC(CCc1ccc([N+](=O)[O-])cc1)c1ccc(N)cc1 + O | nitration of the aromatic ring with nitric acid | -31.7 | -28.9 | 21.2 |
| O=C(O)c1csc(C(=O)O)n1 + O[N+](=O)[O-] = O=C(O)c1nc(C(=O)O)c([N+](=O)[O-])s1 + O | nitration of the aromatic ring with nitric acid | -13.2 | -12.1 | 8.8 |
| O=C(O)c1csc(C(=O)O)n1 + CN = CNC(=O)c1csc(C(=O)O)n1 + O | condensation of the acid with methylamine | -10.8 | -10.4 | 7.6 |
| O=C(O)c1csc(C(=O)O)n1 + CO = COC(=O)c1nc(C(=O)O)cs1 + O | esterification with methanol | -5.1 | -4.0 | 2.9 |
| O=C(O)c1csc(C(=O)O)n1 + C = Cc1nc(C(=O)O)cs1 + O=CO | exchange of groups with methane | 3.6 | 1.0 | -0.7 |
| c1cc2c(nn1)OCN2 + O[N+](=O)[O-] = O=[N+]([O-])c1cnnc2c1NCO2 + O | nitration of the aromatic ring with nitric acid | -30.7 | -29.7 | 21.8 |
| c1cc2c(nn1)OCN2 + ClCl = ClC1Nc2ccnnc2O1 + Cl | chlorination of a saturated carbon | -34.8 | -34.0 | 24.9 |
| c1cc2c(nn1)OCN2 + ClCl = Clc1cc2c(nn1)OCN2 + Cl | chlorination of the aromatic ring | -29.1 | -28.6 | 21.0 |
| c1cc2c(nn1)OCN2 + ClCl = Clc1cnnc2c1NCO2 + Cl | chlorination of the aromatic ring | -28.6 | -28.2 | 20.6 |
| C(C=CC1CO1)=CCc1ccccc1 + C = C=CC=CC1CO1 + CCc1ccccc1 | exchange of groups with methane | 5.2 | 2.6 | -1.9 |
| C(C=CC1CO1)=CCc1ccccc1 + O[N+](=O)[O-] = O=[N+]([O-])c1ccc(CC=CC=CC2CO2)cc1 + O | nitration of the aromatic ring with nitric acid | -30.4 | -28.7 | 21.0 |
| C(C=CC1CO1)=CCc1ccccc1 + C=C = C1=CC(C2CO2)CCC1Cc1ccccc1 | Diels-Alder reaction with ethylene | -38.7 | -24.2 | 17.7 |
| C(C=CC1CO1)=CCc1ccccc1 + ClCl = Clc1cccc(CC=CC=CC2CO2)c1 + Cl | chlorination of the aromatic ring | -29.0 | -28.1 | 20.6 |
| CC(C)(C)N1CCC(C(F)(F)F)C1 + C = CC1CCN(C(C)(C)C)C1 + FC(F)F | exchange of groups with methane | 10.5 | 8.4 | -6.1 |
| CC(C)(C)N1CCC(C(F)(F)F)C1 + ClCl = CC(C)(C)N1CC(C(F)(F)F)CC1Cl + Cl | chlorination of a saturated carbon | -36.7 | -36.1 | 26.5 |
| CC(C)(C)N1CCC(C(F)(F)F)C1 + C = CC + CC(C)N1CCC(C(F)(F)F)C1 | exchange of groups with methane | 3.6 | 2.2 | -1.6 |
| CC(C)(C)N1CCC(C(F)(F)F)C1 + ClCl = CC(C)(C)N1CCC(C(F)(F)F)C1Cl + Cl | chlorination of a saturated carbon | -35.2 | -34.8 | 25.5 |
| COC(=O)CCc1cccc(C(C)C)c1 + O[N+](=O)[O-] = COC(=O)CCc1cc(C(C)C)ccc1[N+](=O)[O-] + O | nitration of the aromatic ring with nitric acid | -28.7 | -27.1 | 19.9 |
| COC(=O)CCc1cccc(C(C)C)c1 + C = CCC + COC(=O)CCc1cccc(C)c1 | exchange of groups with methane | 4.3 | 1.6 | -1.1 |
| COC(=O)CCc1cccc(C(C)C)c1 + O = CC(C)c1cccc(CCC(=O)O)c1 + CO | hydrolysis of the C(=O)-O bond | 5.2 | 3.7 | -2.7 |
| COC(=O)CCc1cccc(C(C)C)c1 + O[N+](=O)[O-] = COC(=O)CCc1cc(C(C)C)cc([N+](=O)[O-])c1 + O | nitration of the aromatic ring with nitric acid | -31.6 | -30.0 | 22.0 |
| C=C(C)C1=CC1C1CCC1 + [H][H] = C=C(C)C1=CC1CCCC | opening of the four-membered ring with hydrogen | -33.4 | -26.4 | 19.3 |
| C=C(C)C1=CC1C1CCC1 + BrBr = C=C(C)C1(Br)C(Br)C1C1CCC1 | addition of bromine to the C=C bond | -45.1 | -32.7 | 24.0 |
| C=C(C)C1=CC1C1CCC1 + Cl = CC(CCl)C1=CC1C1CCC1 | addition of hydrogen chloride to the C=C bond | -9.8 | 1.5 | -1.1 |
| C=C(C)C1=CC1C1CCC1 + Cl = C=C(C)C1(Cl)CC1C1CCC1 | addition of hydrogen chloride to the C=C bond | -33.7 | -21.9 | 16.1 |
| CC(C)(C)C1(Cc2cncc3ncncc23)CCCCS1 + O[N+](=O)[O-] = CC(C)(C)C1(Cc2cnc([N+](=O)[O-])c3ncncc23)CCCCS1 + O | nitration of the aromatic ring with nitric acid | -23.7 | -22.7 | 16.6 |
| CC(C)(C)C1(Cc2cncc3ncncc23)CCCCS1 + ClCl = CC(C)(C)C1(Cc2cncc3ncnc(Cl)c23)CCCCS1 + Cl | chlorination of the aromatic ring | -25.4 | -24.5 | 17.9 |
| CC(C)(C)C1(Cc2cncc3ncncc23)CCCCS1 + C = CC(C)C + CC1(Cc2cncc3ncncc23)CCCCS1 | exchange of groups with methane | -3.7 | -6.7 | 4.9 |
| CC(C)(C)C1(Cc2cncc3ncncc23)CCCCS1 + ClCl = CC(C)(C)C1(Cc2cncc3ncncc23)CCCC(Cl)S1 + Cl | chlorination of a saturated carbon | -26.8 | -26.3 | 19.3 |
| c1cc2c[nH]cc2nn1 + ClCl = Clc1[nH]cc2nnccc12 + Cl | chlorination of the aromatic ring | -26.2 | -25.9 | 19.0 |
| c1cc2c[nH]cc2nn1 + O[N+](=O)[O-] = O=[N+]([O-])c1[nH]cc2nnccc12 + O | nitration of the aromatic ring with nitric acid | -31.3 | -29.8 | 21.8 |
| c1cc2c[nH]cc2nn1 + ClCl = Clc1[nH]cc2ccnnc12 + Cl | chlorination of the aromatic ring | -25.3 | -25.0 | 18.3 |
| c1cc2c[nH]cc2nn1 + O[N+](=O)[O-] = O=[N+]([O-])c1[nH]cc2ccnnc12 + O | nitration of the aromatic ring with nitric acid | -26.0 | -24.7 | 18.1 |
| COC(=O)CCCCl + C = CCCCCl + COC=O | exchange of groups with methane | 10.4 | 8.1 | -5.9 |
| COC(=O)CCCCl + ClCl = COC(=O)C(Cl)CCCl + Cl | chlorination of a saturated carbon | -25.8 | -25.3 | 18.5 |
| COC(=O)CCCCl + ClCl = COC(=O)CCC(Cl)Cl + Cl | chlorination of a saturated carbon | -27.4 | -26.6 | 19.5 |
| COC(=O)CCCCl = C=CCC(=O)OC + Cl | loss of hydrogen chloride | 16.6 | 5.5 | -4.0 |